Computed bond dissociation enthalpies of NCCC[SiH3] (isolated molecules, 298.15 K, from a machine-learned potential, ±0.4 kcal/mol)

bond: radicals formed | bond dissociation enthalpy (kcal/mol)
N-H: [NH]CCC[SiH3] + hydrogen atom ([H]) | 99.4
C-H: NC[CH]C[SiH3] + hydrogen atom ([H]) | 97.0
C-H: NCC[CH][SiH3] + hydrogen atom ([H]) | 96.1
Si-H: NCCC[SiH2] + hydrogen atom ([H]) | 92.5
C-H: N[CH]CC[SiH3] + hydrogen atom ([H]) | 92.2
C-C: [CH2]CN + [CH2][SiH3] | 86.6
C-N: amino radical ([NH2]) + [CH2]CC[SiH3] | 85.7
C-Si: [CH2]CCN + [SiH3] | 85.7
C-C: [CH2]N + [CH2]C[SiH3] | 79.7